## Reaction thermochemistry, computed (isolated molecules, 298.15 K, ±3 kJ/mol)

reaction	type	ΔH (kJ/mol)
Cc1cnc(S(C)(=O)=O)nc1 + ClCl (chlorine) -> CS(=O)(=O)c1ncc(CCl)cn1 + Cl (hydrogen chloride)	chlorination of a saturated carbon	-105
Cc1cnc(S(C)(=O)=O)nc1 + ClCl (chlorine) -> Cc1cnc(S(C)(=O)=O)nc1Cl + Cl (hydrogen chloride)	chlorination of the aromatic ring	-129
Cc1cnc(S(C)(=O)=O)nc1 + ClCl (chlorine) -> Cc1cnc(S(=O)(=O)CCl)nc1 + Cl (hydrogen chloride)	chlorination of a saturated carbon	-95
Cc1cnc(S(C)(=O)=O)nc1 + O[N+](=O)[O-] (nitric acid) -> Cc1cnc(S(C)(=O)=O)nc1[N+](=O)[O-] + O (water)	nitration of the aromatic ring with nitric acid	-102
Cc1cncnc1 + O[N+](=O)[O-] (nitric acid) -> Cc1cnc([N+](=O)[O-])nc1 + O (water)	nitration of the aromatic ring with nitric acid	-103
Cc1cncnc1 + ClCl (chlorine) -> ClCc1cncnc1 + Cl (hydrogen chloride)	chlorination of a saturated carbon	-108
Cc1cncnc1 + O[N+](=O)[O-] (nitric acid) -> Cc1cncnc1[N+](=O)[O-] + O (water)	nitration of the aromatic ring with nitric acid	-110
Cc1cncnc1 + ClCl (chlorine) -> Cc1cncnc1Cl + Cl (hydrogen chloride)	chlorination of the aromatic ring	-133
Cc1cncnc1 + ClCl (chlorine) -> Cc1cnc(Cl)nc1 + Cl (hydrogen chloride)	chlorination of the aromatic ring	-124
Cc1ncc(Br)cn1 + ClCl (chlorine) -> ClCc1ncc(Br)cn1 + Cl (hydrogen chloride)	chlorination of a saturated carbon	-104
Cc1ncc(Br)cn1 + Cl (hydrogen chloride) -> Cc1ncc(Cl)cn1 + Br (hydrogen bromide)	exchange of bromine for chlorine	5
Cc1ncc(Br)cn1 + ClCl (chlorine) -> Cc1ncc(Br)c(Cl)n1 + Cl (hydrogen chloride)	chlorination of the aromatic ring	-123
Cc1ncc(Br)cn1 + O[N+](=O)[O-] (nitric acid) -> Cc1ncc(Br)c([N+](=O)[O-])n1 + O (water)	nitration of the aromatic ring with nitric acid	-95
Cc1ncc(C(C)(C)C)cn1 + C (methane) -> CC(C)C (isobutane) + Cc1cnc(C)nc1	exchange of groups with methane	14
Cc1ncc(C(C)(C)C)cn1 + ClCl (chlorine) -> Cc1ncc(C(C)(C)CCl)cn1 + Cl (hydrogen chloride)	chlorination of a saturated carbon	-117
Cc1ncc(C(C)(C)C)cn1 + ClCl (chlorine) -> CC(C)(C)c1cnc(CCl)nc1 + Cl (hydrogen chloride)	chlorination of a saturated carbon	-107
Cc1ncc(C(C)(C)C)cn1 + ClCl (chlorine) -> Cc1ncc(C(C)(C)C)c(Cl)n1 + Cl (hydrogen chloride)	chlorination of the aromatic ring	-119
Cc1ncc(C(C)(C)C)cn1 + O[N+](=O)[O-] (nitric acid) -> Cc1ncc(C(C)(C)C)c([N+](=O)[O-])n1 + O (water)	nitration of the aromatic ring with nitric acid	-101